Geometry and vibrations, computed (isolated molecules, Å, at the energy minimum)

**[SiH3]c1cc(Br)no1, C3H4BrNOSi**

Vibrational wavenumbers, cm⁻¹: 81, 114, 131, 271, 286, 316, 494, 581, 652, 657, 725, 824, 918, 932, 954, 967, 975, 986, 1092, 1190, 1356, 1449, 1572, 2276, 2285, 2286, 3284
Zero-point energy: 165.4 kJ/mol
Entropy at 298.15 K (vibrations below 60 cm^-1 counted as 60): 370.5 J/(mol K)
Rotational constants (GHz): 6.309, 0.574, 0.530

11
[SiH3]c1cc(Br)no1
H -0.667 0.928 1.583
C -2.002 0.287 -0.102
H 2.677 0.341 -1.104
C 0.141 -0.111 -0.177
Br -3.703 0.836 0.410
H 2.346 0.276 1.294
Si 1.987 -0.336 0.005
O -0.462 -0.584 -1.296
N -1.828 -0.327 -1.240
H 2.308 -1.771 0.001
C -0.797 0.459 0.625

**c1c([C@H]2CO2)noc1[C@@H]1CO1, C7H7NO3**

Vibrational wavenumbers, cm⁻¹: 46, 77, 96, 111, 200, 218, 352, 403, 460, 486, 616, 686, 712, 730, 825, 858, 876, 900, 904, 950, 993, 994, 1014, 1049, 1097, 1102, 1153, 1162, 1168, 1174, 1179, 1257, 1272, 1280, 1390, 1431, 1488, 1522, 1528, 1560, 1659, 3114, 3119, 3158, 3172, 3213, 3221, 3290
Zero-point energy: 354.5 kJ/mol
Entropy at 298.15 K (vibrations below 60 cm^-1 counted as 60): 406.9 J/(mol K)
Rotational constants (GHz): 2.609, 0.633, 0.546

18
c1c([C@H]2CO2)noc1[C@@H]1CO1
H 2.448 1.045 2.103
H -1.907 -0.436 -2.191
O -1.170 -2.385 -1.776
C 1.860 2.596 0.653
N -0.895 -1.016 1.547
C -1.696 -1.885 -0.546
H -3.166 -1.779 -2.184
H 1.004 2.902 0.067
H 0.652 -0.096 -1.222
H -2.284 -2.591 0.027
C 0.785 0.299 0.923
C -2.211 -1.412 -1.832
C -0.774 -1.053 0.244
O 0.099 -0.146 1.990
O 2.665 1.580 0.056
C 0.292 -0.233 -0.219
H 2.411 3.376 1.163
C 1.889 1.233 1.195

**c1cc(-c2ccno2)ccn1, C8H6N2O**

Vibrational wavenumbers, cm⁻¹: 35, 108, 152, 275, 344, 380, 440, 513, 634, 675, 690, 692, 749, 803, 841, 885, 912, 926, 940, 970, 984, 1007, 1007, 1051, 1090, 1104, 1111, 1227, 1242, 1253, 1305, 1348, 1380, 1446, 1500, 1535, 1598, 1629, 1664, 3178, 3181, 3203, 3218, 3256, 3286
Zero-point energy: 333.5 kJ/mol
Entropy at 298.15 K (vibrations below 60 cm^-1 counted as 60): 375.2 J/(mol K)
Rotational constants (GHz): 3.763, 0.693, 0.585

17
c1cc(-c2ccno2)ccn1
H -2.884 -1.957 -1.264
H -1.064 -2.016 0.418
N -2.370 -0.131 -2.051
C -1.512 0.891 -1.977
C 0.811 -0.081 0.789
O 0.905 -1.133 1.623
H -1.674 1.700 -2.677
N 1.987 -0.946 2.475
C 1.804 0.809 1.060
C 2.507 0.203 2.130
C -0.461 0.954 -1.073
H 0.195 1.812 -1.067
H 3.372 0.561 2.662
C -2.182 -1.136 -1.194
C -1.164 -1.174 -0.250
C -0.277 -0.102 -0.183
H 2.008 1.746 0.577

**c1cc(-c2ccon2)ccn1, C8H6N2O**

Vibrational wavenumbers, cm⁻¹: 10, 110, 158, 289, 344, 380, 439, 522, 607, 676, 690, 698, 751, 784, 844, 884, 890, 917, 949, 970, 984, 1008, 1008, 1063, 1091, 1111, 1135, 1157, 1242, 1253, 1325, 1352, 1426, 1466, 1478, 1547, 1587, 1622, 1655, 3175, 3180, 3204, 3215, 3273, 3294
Zero-point energy: 333.5 kJ/mol
Entropy at 298.15 K (vibrations below 60 cm^-1 counted as 60): 374.7 J/(mol K)
Rotational constants (GHz): 3.755, 0.682, 0.577

17
c1cc(-c2ccon2)ccn1
H -1.845 0.646 -0.619
C 0.696 0.173 1.559
C 1.017 -1.343 -2.813
H 0.594 0.853 3.589
C -1.787 1.259 1.432
C 0.081 0.789 2.639
H 1.102 -1.699 -3.825
C -1.262 0.666 0.290
H -2.776 1.698 1.408
O 2.076 -1.570 -2.022
C 0.047 -0.693 -2.134
H -0.911 -0.377 -2.500
C 0.606 -0.535 -0.832
N -1.142 1.330 2.596
H 1.686 -0.248 1.651
C 0.010 0.105 0.347
N 1.809 -1.055 -0.765

**c1ccc(-c2cc([C@H]3CO3)no2)cc1, C11H9NO2**

Vibrational wavenumbers, cm⁻¹: 20, 67, 78, 89, 164, 184, 281, 325, 404, 415, 443, 470, 504, 625, 657, 677, 698, 710, 717, 778, 813, 858, 860, 902, 938, 960, 967, 992, 994, 1009, 1017, 1029, 1048, 1076, 1101, 1103, 1160, 1174, 1175, 1203, 1214, 1272, 1296, 1332, 1363, 1390, 1475, 1491, 1514, 1527, 1559, 1622, 1642, 1665, 3114, 3172, 3185, 3192, 3200, 3209, 3213, 3216, 3282
Zero-point energy: 465.5 kJ/mol
Entropy at 298.15 K (vibrations below 60 cm^-1 counted as 60): 442.0 J/(mol K)
Rotational constants (GHz): 2.173, 0.334, 0.295

23
c1ccc(-c2cc([C@H]3CO3)no2)cc1
H -2.966 -0.369 -0.135
H -0.848 3.883 -1.501
C 3.606 -2.401 0.616
C -0.535 1.926 -0.696
H 4.324 -3.209 0.664
H 1.822 0.224 0.259
C -0.300 -0.355 0.228
O 3.467 -1.641 1.816
C -1.127 0.721 -0.308
C -3.283 1.595 -0.946
N 0.001 -2.382 1.114
H 3.591 -1.820 -0.297
C 2.385 -2.486 1.420
C -1.314 2.954 -1.205
C -2.690 2.792 -1.331
C 1.160 -1.786 0.997
H 2.226 -3.357 2.042
C 1.037 -0.487 0.440
H -3.296 3.594 -1.727
O -0.933 -1.479 0.620
H 0.533 2.058 -0.595
C -2.508 0.561 -0.436
H -4.351 1.465 -1.039